Relaxed molecules: calculated positions (Å); atoms in the order of the SMILES, hydrogens last

# C#C[C@H]1C(=O)NC(=O)[C@@H]1c1ccc(OC)cc1

28
C#C[C@H]1C(=O)NC(=O)[C@@H]1c1ccc(OC)cc1
C 3.501 0.744 -2.044
C 2.987 0.802 -0.957
C 2.329 0.891 0.336
C 3.061 1.797 1.330
O 4.241 1.862 1.538
N 2.083 2.510 1.999
C 0.794 2.328 1.526
O -0.192 2.816 2.013
C 0.886 1.449 0.284
C -0.185 0.405 0.172
C -0.629 -0.302 1.293
C -1.568 -1.308 1.172
C -2.089 -1.632 -0.083
O -3.006 -2.634 -0.100
C -3.543 -2.988 -1.361
C -1.663 -0.935 -1.209
C -0.715 0.078 -1.068
H 3.969 0.687 -2.995
H 2.307 -0.100 0.800
H 2.297 3.126 2.768
H 0.815 2.133 -0.565
H -0.250 -0.054 2.277
H -1.922 -1.853 2.035
H -4.077 -2.150 -1.810
H -4.235 -3.801 -1.173
H -2.760 -3.326 -2.041
H -2.053 -1.161 -2.189
H -0.384 0.614 -1.948

Bonds of each atom but hydrogen, with their lengths:
C1: C2 1.204, H18 1.061
C2: C1 1.204, C3 1.454
C3: C2 1.454, C4 1.531, C9 1.548, H19 1.094
C4: C3 1.531, O5 1.200, N6 1.383
O5: C4 1.200
N6: C4 1.383, C7 1.385, H20 1.008
C7: N6 1.385, O8 1.203, C9 1.524
O8: C7 1.203
C9: C3 1.548, C7 1.524, C10 1.500, H21 1.093
C10: C9 1.500, C11 1.398, C17 1.388
C11: C10 1.398, C12 1.381, H22 1.083
C12: C11 1.381, C13 1.397, H23 1.080
C13: C12 1.397, O14 1.358, C16 1.391
O14: C13 1.358, C15 1.416
C15: O14 1.416, H24 1.090, H25 1.084, H26 1.091
C16: C13 1.391, C17 1.395, H27 1.079
C17: C10 1.388, C16 1.395, H28 1.082

Double bonds: C4=O5, C7=O8
Triple bond: C1#C2
Aromatic bonds: C10:C11, C10:C17, C11:C12, C12:C13, C13:C16, C16:C17

# F[C@H](COc1ccccc1)c1ccccc1

29
F[C@H](COc1ccccc1)c1ccccc1
F -1.842 1.738 0.805
C -1.209 0.536 1.083
C -0.050 0.375 0.130
O 0.914 1.357 0.443
C 2.054 1.364 -0.302
C 2.318 0.475 -1.339
C 3.528 0.570 -2.028
C 4.466 1.533 -1.692
C 4.188 2.420 -0.652
C 2.992 2.340 0.040
C -2.177 -0.605 0.941
C -3.266 -0.514 0.079
C -4.118 -1.602 -0.084
C -3.884 -2.784 0.608
C -2.798 -2.877 1.472
C -1.950 -1.789 1.639
H -0.832 0.601 2.105
H 0.369 -0.629 0.245
H -0.413 0.491 -0.895
H 1.604 -0.283 -1.622
H 3.728 -0.124 -2.832
H 5.400 1.597 -2.230
H 4.909 3.178 -0.381
H 2.759 3.020 0.847
H -3.450 0.410 -0.450
H -4.965 -1.523 -0.750
H -4.547 -3.629 0.480
H -2.615 -3.791 2.019
H -1.110 -1.857 2.321

Bonds of each atom but hydrogen, with their lengths:
F1: C2 1.387
C2: F1 1.387, C3 1.509, C11 1.503, H17 1.091
C3: C2 1.509, O4 1.411, H18 1.094, H19 1.094
O4: C3 1.411, C5 1.362
C5: O4 1.362, C6 1.391, C10 1.396
C6: C5 1.391, C7 1.396, H20 1.079
C7: C6 1.396, C8 1.386, H21 1.081
C8: C7 1.386, C9 1.395, H22 1.080
C9: C8 1.395, C10 1.384, H23 1.081
C10: C5 1.396, C9 1.384, H24 1.081
C11: C2 1.503, C12 1.392, C16 1.393
C12: C11 1.392, C13 1.391, H25 1.080
C13: C12 1.391, C14 1.390, H26 1.080
C14: C13 1.390, C15 1.391, H27 1.082
C15: C14 1.391, C16 1.390, H28 1.081
C16: C11 1.393, C15 1.390, H29 1.084

Aromatic bonds: C5:C6, C5:C10, C6:C7, C7:C8, C8:C9, C9:C10, C11:C12, C11:C16, C12:C13, C13:C14, C14:C15, C15:C16

C2 [C@H]: H17, C3, C11 anticlockwise seen from F1

# CS(=O)(=O)[C@H](C#N)CC(=O)O

18
CS(=O)(=O)[C@H](C#N)CC(=O)O
C 2.168 0.513 -1.737
S 1.123 1.138 -0.464
O 1.907 1.376 0.710
O 0.294 2.169 -1.006
C 0.055 -0.267 -0.055
C -0.589 -0.779 -1.259
N -1.078 -1.158 -2.235
C -0.946 0.207 0.993
C -1.634 -0.970 1.633
O -1.279 -2.114 1.531
O -2.689 -0.578 2.361
H 1.563 0.252 -2.601
H 2.724 -0.339 -1.358
H 2.844 1.331 -1.976
H 0.699 -1.040 0.365
H -0.418 0.754 1.776
H -1.681 0.881 0.559
H -3.063 -1.374 2.762

Bonds of each atom but hydrogen, with their lengths:
C1: S2 1.762, H12 1.087, H13 1.086, H14 1.088
S2: C1 1.762, O3 1.432, O4 1.430, C5 1.812
O3: S2 1.432
O4: S2 1.430
C5: S2 1.812, C6 1.458, C8 1.525, H15 1.090
C6: C5 1.458, N7 1.156
N7: C6 1.156
C8: C5 1.525, C9 1.506, H16 1.091, H17 1.088
C9: C8 1.506, O10 1.202, O11 1.340
O10: C9 1.202
O11: C9 1.340, H18 0.967

Double bonds: S2=O3, S2=O4, C9=O10
Triple bond: C6#N7

C5 [C@H]: H15, C6, C8 anticlockwise seen from S2